**Enthalpies of homolysis, calculated (isolated molecules, 298.15 K, ±0.5 kcal/mol)**

CSCc1nn[nH]n1

{"bond": "C-S", "radicals_formed": "C[S] + [CH2]c1nn[nH]n1", "enthalpy_of_homolysis_kcal_per_mol": 64.3}
{"bond": "C-S", "radicals_formed": "[CH3] (methyl radical) + [S]Cc1nn[nH]n1", "enthalpy_of_homolysis_kcal_per_mol": 75.3}
{"bond": "C-H", "radicals_formed": "CS[CH]c1nn[nH]n1 + [H] (hydrogen atom)", "enthalpy_of_homolysis_kcal_per_mol": 86.7}
{"bond": "C-H", "radicals_formed": "[CH2]SCc1nn[nH]n1 + [H] (hydrogen atom)", "enthalpy_of_homolysis_kcal_per_mol": 94.5}
{"bond": "C-C", "radicals_formed": "[CH2]SC + [c]1nn[nH]n1", "enthalpy_of_homolysis_kcal_per_mol": 106.4}
{"bond": "N-H", "radicals_formed": "CSCC1=N[N]N=N1 + [H] (hydrogen atom)", "enthalpy_of_homolysis_kcal_per_mol": 108.3}

N#CC1CCCCS1

{"bond": "C-H", "radicals_formed": "N#C[C]1CCCCS1 + [H] (hydrogen atom)", "enthalpy_of_homolysis_kcal_per_mol": 86.0}
{"bond": "C-H", "radicals_formed": "N#CC1CCC[CH]S1 + [H] (hydrogen atom)", "enthalpy_of_homolysis_kcal_per_mol": 94.7}
{"bond": "C-H", "radicals_formed": "N#CC1CC[CH]CS1 + [H] (hydrogen atom)", "enthalpy_of_homolysis_kcal_per_mol": 98.6}
{"bond": "C-H", "radicals_formed": "N#CC1[CH]CCCS1 + [H] (hydrogen atom)", "enthalpy_of_homolysis_kcal_per_mol": 99.3}
{"bond": "C-H", "radicals_formed": "N#CC1C[CH]CCS1 + [H] (hydrogen atom)", "enthalpy_of_homolysis_kcal_per_mol": 99.6}
{"bond": "C-C", "radicals_formed": "[C]#N + [CH]1CCCCS1", "enthalpy_of_homolysis_kcal_per_mol": 112.4}

CN(C)c1nnsn1

{"bond": "C-N", "radicals_formed": "[CH3] (methyl radical) + C[N]c1nnsn1", "enthalpy_of_homolysis_kcal_per_mol": 78.6}
{"bond": "C-H", "radicals_formed": "[CH2]N(C)c1nnsn1 + [H] (hydrogen atom)", "enthalpy_of_homolysis_kcal_per_mol": 92.9}
{"bond": "C-N", "radicals_formed": "C[N]C + [c]1nnsn1", "enthalpy_of_homolysis_kcal_per_mol": 106.9}

CC(C)(C)c1ccon1

{"bond": "C-C", "radicals_formed": "[CH3] (methyl radical) + C[C](C)c1ccon1", "enthalpy_of_homolysis_kcal_per_mol": 77.3}
{"bond": "C-H", "radicals_formed": "[CH2]C(C)(C)c1ccon1 + [H] (hydrogen atom)", "enthalpy_of_homolysis_kcal_per_mol": 101.9}
{"bond": "C-C", "radicals_formed": "C[C](C)C (tert-butyl radical) + [c]1ccon1", "enthalpy_of_homolysis_kcal_per_mol": 105.6}
{"bond": "C-H", "radicals_formed": "CC(C)(C)c1c[c]on1 + [H] (hydrogen atom)", "enthalpy_of_homolysis_kcal_per_mol": 117.4}
{"bond": "C-H", "radicals_formed": "CC(C)(C)c1[c]con1 + [H] (hydrogen atom)", "enthalpy_of_homolysis_kcal_per_mol": 120.8}

C=CCNCC(C)C

{"bond": "C-N", "radicals_formed": "[CH2]C=C (allyl radical) + CC(C)C[NH]", "enthalpy_of_homolysis_kcal_per_mol": 67.3}
{"bond": "C-H", "radicals_formed": "C=C[CH]NCC(C)C + [H] (hydrogen atom)", "enthalpy_of_homolysis_kcal_per_mol": 77.1}
{"bond": "C-C", "radicals_formed": "[CH2]NCC=C + C[CH]C (isopropyl radical)", "enthalpy_of_homolysis_kcal_per_mol": 80.4}
{"bond": "C-N", "radicals_formed": "C=CC[NH] + [CH2]C(C)C", "enthalpy_of_homolysis_kcal_per_mol": 83.2}
{"bond": "C-C", "radicals_formed": "C=CCNC[CH]C + [CH3] (methyl radical)", "enthalpy_of_homolysis_kcal_per_mol": 88.6}
{"bond": "C-H", "radicals_formed": "C=CCN[CH]C(C)C + [H] (hydrogen atom)", "enthalpy_of_homolysis_kcal_per_mol": 92.3}
{"bond": "C-C", "radicals_formed": "[CH]=C (vinyl radical) + [CH2]NCC(C)C", "enthalpy_of_homolysis_kcal_per_mol": 92.3}
{"bond": "N-H", "radicals_formed": "C=CC[N]CC(C)C + [H] (hydrogen atom)", "enthalpy_of_homolysis_kcal_per_mol": 93.9}
{"bond": "C-H", "radicals_formed": "C=CCNC[C](C)C + [H] (hydrogen atom)", "enthalpy_of_homolysis_kcal_per_mol": 96.7}
{"bond": "C-H", "radicals_formed": "[CH2]C(C)CNCC=C + [H] (hydrogen atom)", "enthalpy_of_homolysis_kcal_per_mol": 101.7}
{"bond": "C-H", "radicals_formed": "C=[C]CNCC(C)C + [H] (hydrogen atom)", "enthalpy_of_homolysis_kcal_per_mol": 108.8}
{"bond": "C-H", "radicals_formed": "[CH]=CCNCC(C)C + [H] (hydrogen atom)", "enthalpy_of_homolysis_kcal_per_mol": 111.2}

C#CCCCC(F)(F)F

{"bond": "C-C", "radicals_formed": "C#C[CH2] + [CH2]CC(F)(F)F", "enthalpy_of_homolysis_kcal_per_mol": 79.5}
{"bond": "C-H", "radicals_formed": "C#C[CH]CCC(F)(F)F + [H] (hydrogen atom)", "enthalpy_of_homolysis_kcal_per_mol": 89.2}
{"bond": "C-C", "radicals_formed": "C#CC[CH2] + [CH2]C(F)(F)F", "enthalpy_of_homolysis_kcal_per_mol": 94.0}
{"bond": "C-H", "radicals_formed": "C#CC[CH]CC(F)(F)F + [H] (hydrogen atom)", "enthalpy_of_homolysis_kcal_per_mol": 100.6}
{"bond": "C-C", "radicals_formed": "C#CCC[CH2] + F[C](F)F", "enthalpy_of_homolysis_kcal_per_mol": 101.8}
{"bond": "C-H", "radicals_formed": "C#CCC[CH]C(F)(F)F + [H] (hydrogen atom)", "enthalpy_of_homolysis_kcal_per_mol": 102.3}
{"bond": "C-C", "radicals_formed": "[C]#C + [CH2]CCC(F)(F)F", "enthalpy_of_homolysis_kcal_per_mol": 125.4}
{"bond": "C-F", "radicals_formed": "C#CCCC[C](F)F + [F] (fluorine atom)", "enthalpy_of_homolysis_kcal_per_mol": 127.7}
{"bond": "C-H", "radicals_formed": "[C]#CCCCC(F)(F)F + [H] (hydrogen atom)", "enthalpy_of_homolysis_kcal_per_mol": 133.4}

CN=C(C)CF

{"bond": "C-N", "radicals_formed": "[CH3] (methyl radical) + CC(=[N])CF", "enthalpy_of_homolysis_kcal_per_mol": 73.4}
{"bond": "C-C", "radicals_formed": "C[C]=NC + [CH2]F", "enthalpy_of_homolysis_kcal_per_mol": 87.0}
{"bond": "C-H", "radicals_formed": "[CH2]N=C(C)CF + [H] (hydrogen atom)", "enthalpy_of_homolysis_kcal_per_mol": 87.3}
{"bond": "C-H", "radicals_formed": "CN=C(C)[CH]F + [H] (hydrogen atom)", "enthalpy_of_homolysis_kcal_per_mol": 88.8}
{"bond": "C-C", "radicals_formed": "CN=[C]CF + [CH3] (methyl radical)", "enthalpy_of_homolysis_kcal_per_mol": 88.8}
{"bond": "C-H", "radicals_formed": "[CH2]C(CF)=NC + [H] (hydrogen atom)", "enthalpy_of_homolysis_kcal_per_mol": 91.2}
{"bond": "C-F", "radicals_formed": "[CH2]C(C)=NC + [F] (fluorine atom)", "enthalpy_of_homolysis_kcal_per_mol": 100.5}

CC(C)CCC(C)C#N

{"bond": "C-C", "radicals_formed": "[CH2]CC(C)C + C[CH]C#N", "enthalpy_of_homolysis_kcal_per_mol": 81.5}
{"bond": "C-C", "radicals_formed": "CC(C)CC[CH]C#N + [CH3] (methyl radical)", "enthalpy_of_homolysis_kcal_per_mol": 81.9}
{"bond": "C-C", "radicals_formed": "C[CH]C (isopropyl radical) + [CH2]CC(C)C#N", "enthalpy_of_homolysis_kcal_per_mol": 87.6}
{"bond": "C-C", "radicals_formed": "[CH3] (methyl radical) + C[CH]CCC(C)C#N", "enthalpy_of_homolysis_kcal_per_mol": 87.7}
{"bond": "C-H", "radicals_formed": "C[C](C#N)CCC(C)C + [H] (hydrogen atom)", "enthalpy_of_homolysis_kcal_per_mol": 89.8}
{"bond": "C-C", "radicals_formed": "[CH2]C(C)C + [CH2]C(C)C#N", "enthalpy_of_homolysis_kcal_per_mol": 90.9}
{"bond": "C-H", "radicals_formed": "C[C](C)CCC(C)C#N + [H] (hydrogen atom)", "enthalpy_of_homolysis_kcal_per_mol": 96.5}
{"bond": "C-H", "radicals_formed": "CC(C)[CH]CC(C)C#N + [H] (hydrogen atom)", "enthalpy_of_homolysis_kcal_per_mol": 99.6}
{"bond": "C-H", "radicals_formed": "CC(C#N)[CH]CC(C)C + [H] (hydrogen atom)", "enthalpy_of_homolysis_kcal_per_mol": 99.6}
{"bond": "C-H", "radicals_formed": "[CH2]C(C)CCC(C)C#N + [H] (hydrogen atom)", "enthalpy_of_homolysis_kcal_per_mol": 101.6}
{"bond": "C-H", "radicals_formed": "[CH2]C(C#N)CCC(C)C + [H] (hydrogen atom)", "enthalpy_of_homolysis_kcal_per_mol": 103.1}
{"bond": "C-C", "radicals_formed": "C[CH]CCC(C)C + [C]#N", "enthalpy_of_homolysis_kcal_per_mol": 120.1}